Geometry, computed (isolated molecules, Å, at the energy minimum):

C#CC[C@@H](O)/C=C/C(=O)COC, C9H12O3:

Rotational constants (GHz): 2.149, 0.363, 0.326

24
C9H12O3
C 2.835 2.591 -3.452
C 1.794 2.354 -2.890
C 0.587 1.986 -2.154
C 0.727 0.572 -1.568
O 1.851 0.481 -0.724
C -0.499 0.216 -0.799
C -0.516 -0.105 0.496
C -1.804 -0.424 1.161
O -2.879 -0.341 0.600
C -1.748 -0.821 2.630
O -0.544 -1.431 3.018
C -0.435 -2.743 2.503
H 3.737 2.825 -3.960
H 0.424 2.689 -1.337
H -0.281 2.026 -2.812
H 0.825 -0.129 -2.407
H 2.612 0.796 -1.221
H -1.437 0.231 -1.345
H 0.392 -0.146 1.078
H -2.614 -1.455 2.840
H -1.841 0.094 3.217
H -1.256 -3.370 2.861
H 0.509 -3.148 2.855
H -0.439 -2.748 1.409

C#CC[C@@H](O)/C=C\C(=O)COC, C9H12O3:

Rotational constants (GHz): 1.644, 0.423, 0.357

24
C9H12O3
C 3.133 0.958 -2.881
C 2.948 1.499 -1.820
C 2.680 2.122 -0.528
C 1.656 1.339 0.284
O 1.497 2.045 1.499
C 0.348 1.213 -0.461
C -0.691 0.440 -0.108
C -0.695 -0.417 1.088
O 0.066 -0.269 2.032
C -1.701 -1.547 1.171
O -2.467 -1.643 0.000
C -3.379 -2.718 0.071
H 3.309 0.489 -3.817
H 3.598 2.194 0.055
H 2.307 3.138 -0.671
H 2.047 0.336 0.479
H 0.995 1.448 2.069
H 0.251 1.797 -1.370
H -1.569 0.397 -0.733
H -2.333 -1.365 2.048
H -1.138 -2.469 1.358
H -3.928 -2.736 -0.865
H -4.078 -2.585 0.900
H -2.853 -3.668 0.201

C#CC[C@@H](O)/C=C/C(=O)Cl, C7H7ClO2:

Rotational constants (GHz): 3.109, 0.431, 0.391

17
C7H7ClO2
C 2.911 -1.270 -2.079
C 1.914 -0.655 -1.794
C 0.709 0.045 -1.357
C 0.136 -0.621 -0.095
O 1.083 -0.636 0.947
C -1.083 0.109 0.356
C -1.195 0.692 1.551
C -2.377 1.430 2.014
O -2.475 1.972 3.066
Cl -3.753 1.487 0.865
H 3.787 -1.798 -2.361
H 0.945 1.084 -1.127
H -0.038 0.034 -2.151
H -0.158 -1.645 -0.358
H 1.886 -1.037 0.602
H -1.902 0.156 -0.350
H -0.389 0.653 2.270

C#CC[C@@H](O)/C=C\C(=O)F, C7H7FO2:

Rotational constants (GHz): 2.659, 0.695, 0.590

17
C7H7FO2
C -1.030 3.327 0.184
C -0.504 2.277 0.460
C 0.146 0.991 0.696
C 0.209 0.187 -0.613
O 0.877 0.916 -1.626
C 1.008 -1.063 -0.422
C 0.588 -2.230 0.080
C -0.793 -2.458 0.518
O -1.676 -1.675 0.654
F -1.000 -3.764 0.785
H -1.501 4.255 -0.024
H -0.407 0.420 1.441
H 1.159 1.155 1.065
H -0.812 -0.054 -0.914
H 0.435 1.767 -1.706
H 2.041 -0.978 -0.736
H 1.261 -3.070 0.160

C#CC[C@@H](O)/C=C/C(=O)[N+](=O)[O-], C7H7NO4:

Rotational constants (GHz): 2.975, 0.343, 0.318

19
C7H7NO4
C -1.380 2.016 -3.545
C -1.085 1.086 -2.836
C -0.689 0.029 -1.911
C 0.283 0.584 -0.857
O -0.292 1.647 -0.138
C 0.672 -0.493 0.095
C 0.452 -0.441 1.413
C 0.885 -1.578 2.226
O 1.434 -2.578 1.900
N 0.560 -1.425 3.747
O 0.987 -2.294 4.476
O -0.103 -0.453 4.077
H -1.652 2.812 -4.193
H -0.215 -0.788 -2.456
H -1.569 -0.368 -1.402
H 1.190 0.917 -1.378
H -0.611 2.292 -0.776
H 1.156 -1.366 -0.329
H -0.023 0.400 1.887

C#CC[C@@H](O)/C=C\C(=O)c1ccc(C#N)cc1, C14H11NO2:

Rotational constants (GHz): 1.237, 0.180, 0.164

28
C14H11NO2
C -2.306 -3.744 2.274
C -2.877 -3.116 1.418
C -3.527 -2.321 0.379
C -2.578 -1.300 -0.233
O -3.324 -0.605 -1.213
C -2.047 -0.350 0.816
C -1.012 0.486 0.658
C -0.242 0.601 -0.598
O -0.730 0.325 -1.685
C 1.171 1.085 -0.527
C 1.894 1.082 0.665
C 3.216 1.505 0.683
C 3.813 1.944 -0.499
C 5.178 2.387 -0.483
N 6.279 2.744 -0.469
C 3.094 1.951 -1.698
C 1.780 1.515 -1.707
H -1.818 -4.312 3.026
H -4.386 -1.792 0.794
H -3.898 -2.968 -0.415
H -1.737 -1.825 -0.695
H -2.673 -0.083 -1.698
H -2.558 -0.349 1.773
H -0.715 1.121 1.481
H 1.440 0.730 1.580
H 3.786 1.496 1.600
H 3.570 2.292 -2.605
H 1.207 1.500 -2.622